**Bond lengths and angles (calculated, isolated molecules, atoms numbered as in the SMILES, hydrogens last)**

**C=C[C@H](COC)N/C=C/C(F)(F)F**

{"bond": "C1=C2", "length_angstrom": 1.331}
{"bond": "C2-C3", "length_angstrom": 1.503}
{"bond": "C3-C4", "length_angstrom": 1.521}
{"bond": "C4-O5", "length_angstrom": 1.409}
{"bond": "O5-C6", "length_angstrom": 1.412}
{"bond": "C3-N7", "length_angstrom": 1.450}
{"bond": "N7-C8", "length_angstrom": 1.371}
{"bond": "C8=C9", "length_angstrom": 1.341}
{"bond": "C9-C10", "length_angstrom": 1.478}
{"bond": "C10-F11", "length_angstrom": 1.346}
{"bond": "C10-F12", "length_angstrom": 1.346}
{"bond": "C10-F13", "length_angstrom": 1.341}
{"bond": "C1-H14", "length_angstrom": 1.080}
{"bond": "C1-H15", "length_angstrom": 1.083}
{"bond": "C2-H16", "length_angstrom": 1.084}
{"bond": "C3-H17", "length_angstrom": 1.098}
{"bond": "C4-H18", "length_angstrom": 1.094}
{"bond": "C4-H19", "length_angstrom": 1.098}
{"bond": "C6-H20", "length_angstrom": 1.093}
{"bond": "C6-H21", "length_angstrom": 1.094}
{"bond": "C6-H22", "length_angstrom": 1.086}
{"bond": "N7-H23", "length_angstrom": 1.007}
{"bond": "C8-H24", "length_angstrom": 1.081}
{"bond": "C9-H25", "length_angstrom": 1.078}

{"angle": "C1-C2-C3", "value_degrees": 123.6}
{"angle": "C2-C3-C4", "value_degrees": 108.5}
{"angle": "C2-C3-N7", "value_degrees": 111.9}
{"angle": "C4-C3-N7", "value_degrees": 107.8}
{"angle": "C3-C4-O5", "value_degrees": 108.7}
{"angle": "C4-O5-C6", "value_degrees": 111.6}
{"angle": "C3-N7-C8", "value_degrees": 120.8}
{"angle": "N7-C8-C9", "value_degrees": 126.7}
{"angle": "C8-C9-C10", "value_degrees": 121.2}
{"angle": "C9-C10-F11", "value_degrees": 111.8}
{"angle": "C9-C10-F12", "value_degrees": 112.2}
{"angle": "C9-C10-F13", "value_degrees": 113.2}
{"angle": "F11-C10-F12", "value_degrees": 105.7}
{"angle": "F11-C10-F13", "value_degrees": 106.8}

**C=C[C@H](COC)N/C=C\C(F)(F)F**

{"bond": "C1=C2", "length_angstrom": 1.331}
{"bond": "C2-C3", "length_angstrom": 1.498}
{"bond": "C3-C4", "length_angstrom": 1.518}
{"bond": "C4-O5", "length_angstrom": 1.408}
{"bond": "O5-C6", "length_angstrom": 1.411}
{"bond": "C3-N7", "length_angstrom": 1.456}
{"bond": "N7-C8", "length_angstrom": 1.367}
{"bond": "C8=C9", "length_angstrom": 1.345}
{"bond": "C9-C10", "length_angstrom": 1.478}
{"bond": "C10-F11", "length_angstrom": 1.345}
{"bond": "C10-F12", "length_angstrom": 1.344}
{"bond": "C10-F13", "length_angstrom": 1.346}
{"bond": "C1-H14", "length_angstrom": 1.082}
{"bond": "C1-H15", "length_angstrom": 1.080}
{"bond": "C2-H16", "length_angstrom": 1.085}
{"bond": "C3-H17", "length_angstrom": 1.097}
{"bond": "C4-H18", "length_angstrom": 1.097}
{"bond": "C4-H19", "length_angstrom": 1.095}
{"bond": "C6-H20", "length_angstrom": 1.094}
{"bond": "C6-H21", "length_angstrom": 1.085}
{"bond": "C6-H22", "length_angstrom": 1.094}
{"bond": "N7-H23", "length_angstrom": 1.007}
{"bond": "C8-H24", "length_angstrom": 1.083}
{"bond": "C9-H25", "length_angstrom": 1.078}

{"angle": "C1-C2-C3", "value_degrees": 123.7}
{"angle": "C2-C3-C4", "value_degrees": 109.7}
{"angle": "C2-C3-N7", "value_degrees": 111.1}
{"angle": "C4-C3-N7", "value_degrees": 107.4}
{"angle": "C3-C4-O5", "value_degrees": 108.1}
{"angle": "C4-O5-C6", "value_degrees": 111.7}
{"angle": "C3-N7-C8", "value_degrees": 119.5}
{"angle": "N7-C8-C9", "value_degrees": 129.5}
{"angle": "C8-C9-C10", "value_degrees": 126.8}
{"angle": "C9-C10-F11", "value_degrees": 112.3}
{"angle": "C9-C10-F12", "value_degrees": 111.9}
{"angle": "C9-C10-F13", "value_degrees": 113.3}
{"angle": "F11-C10-F12", "value_degrees": 105.8}
{"angle": "F11-C10-F13", "value_degrees": 106.4}

**CCOC(=O)CC(C)C**

{"bond": "C1-C2", "length_angstrom": 1.507}
{"bond": "C2-O3", "length_angstrom": 1.438}
{"bond": "O3-C4", "length_angstrom": 1.344}
{"bond": "C4=O5", "length_angstrom": 1.205}
{"bond": "C4-C6", "length_angstrom": 1.506}
{"bond": "C6-C7", "length_angstrom": 1.523}
{"bond": "C7-C8", "length_angstrom": 1.523}
{"bond": "C7-C9", "length_angstrom": 1.523}
{"bond": "C1-H10", "length_angstrom": 1.088}
{"bond": "C1-H11", "length_angstrom": 1.088}
{"bond": "C1-H12", "length_angstrom": 1.089}
{"bond": "C2-H13", "length_angstrom": 1.089}
{"bond": "C2-H14", "length_angstrom": 1.089}
{"bond": "C6-H15", "length_angstrom": 1.094}
{"bond": "C6-H16", "length_angstrom": 1.091}
{"bond": "C7-H17", "length_angstrom": 1.092}
{"bond": "C8-H18", "length_angstrom": 1.092}
{"bond": "C8-H19", "length_angstrom": 1.090}
{"bond": "C8-H20", "length_angstrom": 1.089}
{"bond": "C9-H21", "length_angstrom": 1.090}
{"bond": "C9-H22", "length_angstrom": 1.090}
{"bond": "C9-H23", "length_angstrom": 1.092}

{"angle": "C1-C2-O3", "value_degrees": 107.2}
{"angle": "C2-O3-C4", "value_degrees": 114.9}
{"angle": "O3-C4-O5", "value_degrees": 123.2}
{"angle": "O3-C4-C6", "value_degrees": 111.2}
{"angle": "O5-C4-C6", "value_degrees": 125.5}
{"angle": "C4-C6-C7", "value_degrees": 113.5}
{"angle": "C6-C7-C8", "value_degrees": 111.0}
{"angle": "C6-C7-C9", "value_degrees": 109.9}
{"angle": "C8-C7-C9", "value_degrees": 110.8}

**C[C@H](C/N=C/[C@H]1CCC[C@H]([N+](=O)[O-])CO1)c1nnco1**

{"bond": "C1-C2", "length_angstrom": 1.529}
{"bond": "C2-C3", "length_angstrom": 1.526}
{"bond": "C3-N4", "length_angstrom": 1.453}
{"bond": "N4=C5", "length_angstrom": 1.269}
{"bond": "C5-C6", "length_angstrom": 1.505}
{"bond": "C6-C7", "length_angstrom": 1.522}
{"bond": "C7-C8", "length_angstrom": 1.524}
{"bond": "C8-C9", "length_angstrom": 1.527}
{"bond": "C9-C10", "length_angstrom": 1.526}
{"bond": "C10-N11", "length_angstrom": 1.510}
{"bond": "N11=O12", "length_angstrom": 1.219}
{"bond": "N11-O13", "length_angstrom": 1.225}
{"bond": "C10-C14", "length_angstrom": 1.532}
{"bond": "C14-O15", "length_angstrom": 1.415}
{"bond": "C2-C16", "length_angstrom": 1.488}
{"bond": "C16:N17", "length_angstrom": 1.289}
{"bond": "N17:N18", "length_angstrom": 1.405}
{"bond": "N18:C19", "length_angstrom": 1.284}
{"bond": "C19:O20", "length_angstrom": 1.353}
{"bond": "O15-C6", "length_angstrom": 1.427}
{"bond": "O20:C16", "length_angstrom": 1.359}
{"bond": "C1-H21", "length_angstrom": 1.089}
{"bond": "C1-H22", "length_angstrom": 1.088}
{"bond": "C1-H23", "length_angstrom": 1.090}
{"bond": "C2-H24", "length_angstrom": 1.092}
{"bond": "C3-H25", "length_angstrom": 1.095}
{"bond": "C3-H26", "length_angstrom": 1.091}
{"bond": "C5-H27", "length_angstrom": 1.095}
{"bond": "C6-H28", "length_angstrom": 1.095}
{"bond": "C7-H29", "length_angstrom": 1.092}
{"bond": "C7-H30", "length_angstrom": 1.091}
{"bond": "C8-H31", "length_angstrom": 1.091}
{"bond": "C8-H32", "length_angstrom": 1.091}
{"bond": "C9-H33", "length_angstrom": 1.090}
{"bond": "C9-H34", "length_angstrom": 1.091}
{"bond": "C10-H35", "length_angstrom": 1.087}
{"bond": "C14-H36", "length_angstrom": 1.086}
{"bond": "C14-H37", "length_angstrom": 1.092}
{"bond": "C19-H38", "length_angstrom": 1.074}

{"angle": "C1-C2-C3", "value_degrees": 111.3}
{"angle": "C1-C2-C16", "value_degrees": 110.2}
{"angle": "C3-C2-C16", "value_degrees": 110.0}
{"angle": "C2-C3-N4", "value_degrees": 110.5}
{"angle": "C3-N4-C5", "value_degrees": 116.8}
{"angle": "N4-C5-C6", "value_degrees": 122.5}
{"angle": "C5-C6-C7", "value_degrees": 116.6}
{"angle": "C5-C6-O15", "value_degrees": 111.9}
{"angle": "C7-C6-O15", "value_degrees": 111.4}
{"angle": "C6-C7-C8", "value_degrees": 117.1}
{"angle": "C7-C8-C9", "value_degrees": 115.1}
{"angle": "C8-C9-C10", "value_degrees": 111.0}
{"angle": "C9-C10-N11", "value_degrees": 107.4}
{"angle": "C9-C10-C14", "value_degrees": 114.9}

**C[C@H](C/N=C/[C@@H]1CCC[C@@H]([N+](=O)[O-])CO1)c1nnco1**

{"bond": "C1-C2", "length_angstrom": 1.528}
{"bond": "C2-C3", "length_angstrom": 1.530}
{"bond": "C3-N4", "length_angstrom": 1.451}
{"bond": "N4=C5", "length_angstrom": 1.266}
{"bond": "C5-C6", "length_angstrom": 1.502}
{"bond": "C6-C7", "length_angstrom": 1.533}
{"bond": "C7-C8", "length_angstrom": 1.529}
{"bond": "C8-C9", "length_angstrom": 1.527}
{"bond": "C9-C10", "length_angstrom": 1.522}
{"bond": "C10-N11", "length_angstrom": 1.498}
{"bond": "N11=O12", "length_angstrom": 1.221}
{"bond": "N11-O13", "length_angstrom": 1.224}
{"bond": "C10-C14", "length_angstrom": 1.527}
{"bond": "C14-O15", "length_angstrom": 1.410}
{"bond": "C2-C16", "length_angstrom": 1.492}
{"bond": "C16:N17", "length_angstrom": 1.290}
{"bond": "N17:N18", "length_angstrom": 1.404}
{"bond": "N18:C19", "length_angstrom": 1.284}
{"bond": "C19:O20", "length_angstrom": 1.352}
{"bond": "O15-C6", "length_angstrom": 1.422}
{"bond": "O20:C16", "length_angstrom": 1.362}
{"bond": "C1-H21", "length_angstrom": 1.087}
{"bond": "C1-H22", "length_angstrom": 1.088}
{"bond": "C1-H23", "length_angstrom": 1.089}
{"bond": "C2-H24", "length_angstrom": 1.094}
{"bond": "C3-H25", "length_angstrom": 1.091}
{"bond": "C3-H26", "length_angstrom": 1.095}
{"bond": "C5-H27", "length_angstrom": 1.094}
{"bond": "C6-H28", "length_angstrom": 1.094}
{"bond": "C7-H29", "length_angstrom": 1.090}
{"bond": "C7-H30", "length_angstrom": 1.092}
{"bond": "C8-H31", "length_angstrom": 1.090}
{"bond": "C8-H32", "length_angstrom": 1.091}
{"bond": "C9-H33", "length_angstrom": 1.091}
{"bond": "C9-H34", "length_angstrom": 1.093}
{"bond": "C10-H35", "length_angstrom": 1.087}
{"bond": "C14-H36", "length_angstrom": 1.090}
{"bond": "C14-H37", "length_angstrom": 1.090}
{"bond": "C19-H38", "length_angstrom": 1.074}

{"angle": "C1-C2-C3", "value_degrees": 112.3}
{"angle": "C1-C2-C16", "value_degrees": 111.2}
{"angle": "C3-C2-C16", "value_degrees": 110.5}
{"angle": "C2-C3-N4", "value_degrees": 110.4}
{"angle": "C3-N4-C5", "value_degrees": 116.3}
{"angle": "N4-C5-C6", "value_degrees": 120.9}
{"angle": "C5-C6-C7", "value_degrees": 109.8}
{"angle": "C5-C6-O15", "value_degrees": 105.0}
{"angle": "C7-C6-O15", "value_degrees": 114.0}
{"angle": "C6-C7-C8", "value_degrees": 114.1}
{"angle": "C7-C8-C9", "value_degrees": 112.7}
{"angle": "C8-C9-C10", "value_degrees": 113.7}
{"angle": "C9-C10-N11", "value_degrees": 107.5}
{"angle": "C9-C10-C14", "value_degrees": 115.0}